Bond lengths and angles, calculated (isolated molecules, atoms numbered as in the SMILES, hydrogens last):

[SiH3][C@@H]1CC[C@H]1Cc1ccccc1:

bond	length (Å)
Si1-C2	1.867
C2-C3	1.557
C3-C4	1.542
C4-C5	1.543
C5-C6	1.519
C6-C7	1.504
C7:C8	1.396
C8:C9	1.389
C9:C10	1.392
C10:C11	1.389
C11:C12	1.391
C5-C2	1.557
C12:C7	1.394

angle	value (degrees)
Si1-C2-C3	118.4
Si1-C2-C5	119.5
C3-C2-C5	87.5
C2-C3-C4	88.7
C3-C4-C5	88.5
C4-C5-C6	119.5
C4-C5-C2	88.7
C6-C5-C2	118.0
C5-C6-C7	111.0
C6-C7-C8	120.4
C6-C7-C12	121.0
C8-C7-C12	118.5
C7-C8-C9	120.9
C8-C9-C10	120.1

c1cc([C@@H]2CC[C@@H]2[C@@H]2CO2)ccn1:

bond	length (Å)
C1:C2	1.389
C2:C3	1.394
C3-C4	1.496
C4-C5	1.545
C5-C6	1.542
C6-C7	1.546
C7-C8	1.500
C8-C9	1.461
C9-O10	1.431
C3:C11	1.394
C11:C12	1.389
C12:N13	1.335
N13:C1	1.336
C7-C4	1.568
O10-C8	1.434

angle	value (degrees)
C2-C1-N13	124.2
C1-C2-C3	119.2
C2-C3-C4	122.7
C2-C3-C11	116.7
C4-C3-C11	120.5
C3-C4-C5	121.4
C3-C4-C7	119.6
C5-C4-C7	88.0
C4-C5-C6	88.8
C5-C6-C7	88.9
C6-C7-C8	114.8
C6-C7-C4	87.9
C8-C7-C4	114.3
C7-C8-C9	122.3

c1cc([C@@H]2CC[C@H]2[C@H]2CO2)ccn1:

bond	length (Å)
C1:C2	1.391
C2:C3	1.392
C3-C4	1.494
C4-C5	1.548
C5-C6	1.544
C6-C7	1.542
C7-C8	1.494
C8-C9	1.461
C9-O10	1.431
C3:C11	1.395
C11:C12	1.388
C12:N13	1.337
N13:C1	1.334
C7-C4	1.555
O10-C8	1.431

angle	value (degrees)
C2-C1-N13	123.9
C1-C2-C3	119.6
C2-C3-C4	121.5
C2-C3-C11	116.7
C4-C3-C11	121.8
C3-C4-C5	120.7
C3-C4-C7	118.9
C5-C4-C7	87.5
C4-C5-C6	88.6
C5-C6-C7	88.1
C6-C7-C8	119.8
C6-C7-C4	88.3
C8-C7-C4	117.0
C7-C8-C9	121.9

c1cc([C@@H]2CC[C@H]2c2ccncc2)ccn1:

bond	length (Å)
C1:C2	1.391
C2:C3	1.392
C3-C4	1.494
C4-C5	1.548
C5-C6	1.543
C6-C7	1.543
C7-C8	1.495
C8:C9	1.395
C9:C10	1.388
C10:N11	1.337
N11:C12	1.334
C12:C13	1.391
C3:C14	1.395
C14:C15	1.388
C15:N16	1.337
N16:C1	1.334
C7-C4	1.556
C13:C8	1.390

angle	value (degrees)
C2-C1-N16	123.8
C1-C2-C3	119.5
C2-C3-C4	121.5
C2-C3-C14	116.8
C4-C3-C14	121.8
C3-C4-C5	120.1
C3-C4-C7	119.7
C5-C4-C7	87.2
C4-C5-C6	88.4
C5-C6-C7	87.9
C6-C7-C8	121.2
C6-C7-C4	88.1
C8-C7-C4	118.4
C7-C8-C9	120.6

c1ccc(C2CCC2)cc1 (cyclobutylbenzene):

bond	length (Å)
C1:C2	1.389
C2:C3	1.391
C3:C4	1.394
C4-C5	1.496
C5-C6	1.550
C6-C7	1.544
C7-C8	1.543
C4:C9	1.397
C9:C10	1.389
C10:C1	1.392
C8-C5	1.550

angle	value (degrees)
C2-C1-C10	119.5
C1-C2-C3	120.0
C2-C3-C4	121.1
C3-C4-C5	120.6
C3-C4-C9	118.2
C5-C4-C9	121.1
C4-C5-C6	120.1
C4-C5-C8	120.1
C6-C5-C8	87.5
C5-C6-C7	88.3
C6-C7-C8	88.0
C7-C8-C5	88.3
C4-C9-C10	120.9
C9-C10-C1	120.2

c1ccc([C@@H]2CC[C@@H]2C2CC2)cc1:

bond	length (Å)
C1:C2	1.389
C2:C3	1.393
C3:C4	1.395
C4-C5	1.502
C5-C6	1.547
C6-C7	1.543
C7-C8	1.545
C8-C9	1.493
C9-C10	1.502
C10-C11	1.505
C4:C12	1.398
C12:C13	1.389
C13:C1	1.392
C8-C5	1.571
C11-C9	1.504

angle	value (degrees)
C2-C1-C13	119.4
C1-C2-C3	120.4
C2-C3-C4	120.9
C3-C4-C5	123.3
C3-C4-C12	118.1
C5-C4-C12	118.6
C4-C5-C6	116.9
C4-C5-C8	113.6
C6-C5-C8	87.4
C5-C6-C7	89.5
C6-C7-C8	88.5
C7-C8-C9	119.5
C7-C8-C5	88.6
C9-C8-C5	119.6